Isomers, calculated (isolated molecules, 298.15 K)

**C10H12F2O3 (±1 kJ/mol)**

| isomer | ΔH relative to the lowest isomer listed (kJ/mol) |
| --- | --- |
| O[C@@H](C(F)F)[C@H](O)COc1ccccc1 | 0 |
| O[C@H](COc1ccccc1)[C@H](O)C(F)F | 0 |

**C8H14O2S (±2 kJ/mol)**

| isomer | ΔH relative to the lowest isomer listed (kJ/mol) |
| --- | --- |
| CC[C@H]1CSC[C@H](C(=O)O)C1 | 0 |
| COC(=O)C[C@H]1CCCCS1 | 43 |
| C1C[C@H]2CSOCC[C@H]2CO1 | 191 |

**C7H10O3 (±0.8 kJ/mol)**

| isomer | ΔH relative to the lowest isomer listed (kJ/mol) |
| --- | --- |
| COC(=O)/C=C/C[C@H]1CO1 | 0 |
| COC(=O)/C=C\C[C@H]1CO1 | 5 |